**Proton affinities of C#CCNC(=O)NCC(=O)OC (calculated, isolated molecules, 298.15 K, machine-learned potential, ±0.5 kcal/mol)**

ion formed	atom	proton affinity (kcal/mol)
C#CCNC(=[OH+])NCC(=O)OC	O	223.0